Bonds broken and formed (calculated, isolated molecules, 298.15 K, bond dissociation enthalpies in kcal/mol, machine-learned potential, ±0.5 kcal/mol):

CC1CCN(CN)C1 + F (hydrogen fluoride) → NF + CC1CCN(C)C1
Broken: N-C in CC1CCN(CN)C1 79.9, F-H in F (hydrogen fluoride) 136.3
Formed: N-F in NF 69.7, C-H in CC1CCN(C)C1 92.0
ΔH = 216.2 - 161.7 = 54.5 kcal/mol